## Calculated conformers of FC(F)(F)[C@@H]1CCC[C@@H](CNCc2nnon2)C1 (gas phase, atoms numbered as in the SMILES, hydrogens last, from a machine-learned potential, ±0.1 kcal/mol)

conformer: shape | energy above the lowest (kcal/mol)
- 1: F1-C2-C5-C6 -58°; C8-C9-C10-N11 -178°; C9-C10-N11-C12 179°; C10-N11-C12-C13 67°; N11-C12-C13-N14 -171°; C2 on C5 equatorial; C10 on C9 axial | 0.00
- 2: F1-C2-C5-C6 -178°; C8-C9-C10-N11 -64°; C9-C10-N11-C12 -179°; C10-N11-C12-C13 175°; N11-C12-C13-N14 -57°; C2 on C5 equatorial; C10 on C9 axial | 0.31
- 3: F1-C2-C5-C6 -178°; C8-C9-C10-N11 -63°; C9-C10-N11-C12 174°; C10-N11-C12-C13 -87°; N11-C12-C13-N14 62°; C2 on C5 equatorial; C10 on C9 axial | 0.47
- 4: F1-C2-C5-C6 62°; C8-C9-C10-N11 -175°; C9-C10-N11-C12 178°; C10-N11-C12-C13 -177°; N11-C12-C13-N14 80°; C2 on C5 equatorial; C10 on C9 axial | 1.37
- 5: F1-C2-C5-C6 -178°; C8-C9-C10-N11 -56°; C9-C10-N11-C12 -52°; C10-N11-C12-C13 -67°; N11-C12-C13-N14 82°; C2 on C5 equatorial; C10 on C9 axial | 2.01